Calculated conformers of C[S@](=O)/C(=C/C=O)C1CC1 (gas phase, atoms numbered as in the SMILES, hydrogens last, ±0.1 kcal/mol)

conformer: shape | energy above the lowest (kcal/mol)
1: C1-S2-C4-C5 118°; C4-C5-C6-O7 177°; S2-C4-C8-C9 -47° | 0.00
2: C1-S2-C4-C5 105°; C4-C5-C6-O7 -4°; S2-C4-C8-C9 -71° | 0.08
3: C1-S2-C4-C5 -99°; C4-C5-C6-O7 -176°; S2-C4-C8-C9 147° | 2.14
4: C1-S2-C4-C5 -127°; C4-C5-C6-O7 -178°; S2-C4-C8-C9 50° | 2.36